Relaxed molecules, computed positions (Å). Atoms in no particular order

atom	x (Å)	y (Å)	z (Å)
O1	-1.569	0.332	-2.776
C2	-1.296	1.021	-0.437
H3	0.761	2.039	0.951
F4	-2.308	1.843	1.590
C5	-2.034	0.569	-1.694
N6	-3.382	0.512	-1.377
C7	0.321	-0.917	-0.643
C8	1.530	-1.521	-0.325
O9	-4.767	0.906	0.427
C10	2.185	0.440	0.915
F11	4.732	-0.635	1.022
C12	2.459	-0.842	0.453
F13	3.615	-2.202	1.980
H14	-4.094	0.347	-2.072
H15	-2.178	-0.114	1.202
C16	0.976	1.040	0.594
C17	-3.676	0.775	-0.050
H18	-1.158	2.100	-0.549
F19	4.149	-2.384	-0.095
C20	-2.329	0.828	0.673
H21	1.753	-2.513	-0.691
H22	2.914	0.968	1.512
C23	0.033	0.366	-0.182
H24	-0.385	-1.442	-1.269
C25	3.744	-1.515	0.836

Bonds of each atom but hydrogen, with their lengths:
O1: C5 1.201
C2: C5 1.526, H18 1.094, C20 1.529, C23 1.503
F4: C20 1.368
C5: O1 1.201, C2 1.526, N6 1.386
N6: C5 1.386, H14 1.009, C17 1.384
C7: C8 1.388, C23 1.393, H24 1.080
C8: C7 1.388, C12 1.389, H21 1.081
O9: C17 1.198
C10: C12 1.390, C16 1.387, H22 1.080
F11: C25 1.336
C12: C8 1.389, C10 1.390, C25 1.500
F13: C25 1.341
C16: H3 1.082, C10 1.387, C23 1.395
C17: N6 1.384, O9 1.198, C20 1.530
F19: C25 1.336
C20: C2 1.529, F4 1.368, H15 1.091, C17 1.530
C23: C2 1.503, C7 1.393, C16 1.395
C25: F11 1.336, C12 1.500, F13 1.341, F19 1.336

Double bonds: O1=C5, O9=C17
Aromatic bonds: C7:C8, C7:C23, C8:C12, C10:C12, C10:C16, C16:C23

C2 [C@H]: H18, C23, C20 anticlockwise seen from C5

SMILES: O=C1NC(=O)[C@H](c2ccc(C(F)(F)F)cc2)[C@H]1F

Atoms in the order of the SMILES: O9, C17, N6, C5, O1, C2, C23, C7, C8, C12, C25, F19, F13, F11, C10, C16, C20, F4

atom	x (Å)	y (Å)	z (Å)
Si1	0.299	-1.528	-0.815
H2	0.098	3.794	2.487
O3	-1.888	0.546	1.514
N4	-1.116	0.893	-0.587
C5	1.695	-0.651	-1.692
C6	-0.049	2.775	2.133
C7	-1.082	2.730	1.003
H8	1.459	-0.456	-2.739
H9	1.930	0.295	-1.203
H10	-0.401	2.166	2.964
H11	2.602	-1.257	-1.668
H12	-1.603	-0.488	-2.064
H13	0.839	-3.840	-1.517
C14	-1.406	1.286	0.670
H15	-0.608	1.528	-1.176
C16	0.690	-1.712	0.995
C17	-0.034	-3.191	-1.600
N18	2.226	1.826	1.248
H19	-2.082	-0.920	-0.428
H20	-0.274	-3.092	-2.660
C21	-1.275	-0.492	-1.023
H22	0.918	-0.744	1.443
C23	1.237	2.250	1.672
H24	-2.000	3.198	1.352
H25	-0.150	-2.144	1.538
H26	1.561	-2.355	1.135
H27	-0.719	3.282	0.136
H28	-0.869	-3.697	-1.113

Bonds of each atom but hydrogen, with their lengths:
Si1: C5 1.867, C16 1.861, C17 1.869, C21 1.896
O3: C14 1.222
N4: C14 1.349, H15 1.004, C21 1.461
C5: Si1 1.867, H8 1.091, H9 1.091, H11 1.091
C6: H2 1.089, C7 1.532, H10 1.089, C23 1.464
C7: C6 1.532, C14 1.517, H24 1.088, H27 1.090
C14: O3 1.222, N4 1.349, C7 1.517
C16: Si1 1.861, H22 1.091, H25 1.090, H26 1.092
C17: Si1 1.869, H13 1.091, H20 1.091, H28 1.091
N18: C23 1.157
C21: Si1 1.896, N4 1.461, H12 1.091, H19 1.090
C23: C6 1.464, N18 1.157

Double bond: O3=C14
Triple bond: N18#C23

SMILES: C[Si](C)(C)CNC(=O)CCC#N

Atoms in the order of the SMILES: C16, Si1, C5, C17, C21, N4, C14, O3, C7, C6, C23, N18

atom	x (Å)	y (Å)	z (Å)
H1	-1.199	0.274	1.620
C2	1.737	1.475	-0.099
H3	-1.856	1.224	0.282
O4	0.014	-1.483	0.156
C5	0.788	0.738	-0.197
H6	1.809	-1.678	-0.379
H7	-0.658	-0.259	-1.345
H8	2.567	2.131	-0.014
C9	-0.350	-0.184	-0.301
H10	-2.327	-0.476	0.474
C11	-1.513	0.236	0.579
O12	0.989	-2.000	-0.775

Bonds of each atom but hydrogen, with their lengths:
C2: C5 1.206, H8 1.061
O4: C9 1.424, O12 1.444
C5: C2 1.206, C9 1.468
C9: O4 1.424, C5 1.468, H7 1.091, C11 1.518
C11: H1 1.088, H3 1.087, C9 1.518, H10 1.087
O12: O4 1.444, H6 0.966

Triple bond: C2#C5

C9 [C@H]: H7, C11, O4 anticlockwise seen from C5

SMILES: C#C[C@H](C)OO

Atoms in the order of the SMILES: C2, C5, C9, C11, O4, O12

atom	x (Å)	y (Å)	z (Å)
H1	-3.168	-0.291	-2.296
C2	2.139	-1.067	1.415
O3	-1.385	0.066	-1.429
C4	-2.809	-0.028	-1.309
H5	-3.223	0.925	-0.990
H6	1.055	0.304	-1.519
H7	-3.075	-0.792	-0.585
C8	1.515	1.340	0.437
C9	-0.755	0.387	-0.291
F10	2.900	-1.850	0.643
F11	1.153	-1.821	1.901
O12	-1.311	0.594	0.755
C13	0.723	0.458	-0.500
H14	1.747	2.356	0.689
C15	1.609	0.075	0.643
F16	2.887	-0.655	2.437

Bonds of each atom but hydrogen, with their lengths:
C2: F10 1.337, F11 1.333, C15 1.477, F16 1.332
O3: C4 1.432, C9 1.340
C4: H1 1.083, O3 1.432, H5 1.087, H7 1.086
C8: C13 1.511, H14 1.072, C15 1.285
C9: O3 1.340, O12 1.203, C13 1.494
F10: C2 1.337
F11: C2 1.333
O12: C9 1.203
C13: H6 1.083, C8 1.511, C9 1.494, C15 1.496
C15: C2 1.477, C8 1.285, C13 1.496
F16: C2 1.332

Double bonds: C8=C15, C9=O12

SMILES: COC(=O)[C@H]1C=C1C(F)(F)F

Atoms in the order of the SMILES: C4, O3, C9, O12, C13, C8, C15, C2, F10, F11, F16